# Bonds broken and formed (computed, gas phase, 298.15 K, bond dissociation enthalpies in kJ/mol, ±2 kJ/mol)

CCCOC(=O)C(O)Br + hydrogen peroxide, OO → O=C(OCCO)C(O)Br + methanol, CO
Broken: C-C in CCCOC(=O)C(O)Br 381.2, O-O in hydrogen peroxide, OO 209.5
Formed: C-O in O=C(OCCO)C(O)Br 399.4, C-O in methanol, CO 384.1
ΔH = 590.7 - 783.5 = -192.8 kJ/mol

C1=CC(Cc2ccccc2)C1 + hydrogen sulfide, S → SC1=CC(Cc2ccccc2)C1 + hydrogen, [H][H]
Broken: C-H in C1=CC(Cc2ccccc2)C1 465.4, S-H in hydrogen sulfide, S 380.5
Formed: C-S in SC1=CC(Cc2ccccc2)C1 376.6, H-H in hydrogen, [H][H] 435.4
ΔH = 845.9 - 812.0 = 33.9 kJ/mol